## Conformers, computed (isolated molecules, atoms numbered as in the SMILES, hydrogens last, from a machine-learned potential, ±0.1 kcal/mol)

### C[C@@H](c1ccccc1)[C@@H]1CCN([C@@H](C#N)Cc2cncnn2)C1

| conformer | shape | relative energy (kcal/mol) |
| --- | --- | --- |
| 1 | C1-C2-C3-C4 73°; C1-C2-C9-C10 -176°; C11-N12-C13-C14 63°; N12-C13-C16-C17 47°; C13-C16-C17-C18 69° | 0.00 |
| 2 | C1-C2-C3-C4 65°; C1-C2-C9-C10 177°; C11-N12-C13-C14 -58°; N12-C13-C16-C17 171°; C13-C16-C17-C18 99° | 0.57 |
| 3 | C1-C2-C3-C4 -119°; C1-C2-C9-C10 -177°; C11-N12-C13-C14 67°; N12-C13-C16-C17 173°; C13-C16-C17-C18 106° | 0.73 |
| 4 | C1-C2-C3-C4 -143°; C1-C2-C9-C10 -66°; C11-N12-C13-C14 -57°; N12-C13-C16-C17 59°; C13-C16-C17-C18 -114° | 1.65 |
| 5 | C1-C2-C3-C4 35°; C1-C2-C9-C10 -65°; C11-N12-C13-C14 -58°; N12-C13-C16-C17 173°; C13-C16-C17-C18 103° | 2.08 |

### C[C@@H](c1ccccc1)[C@@H]1CCN([C@H](C#N)Cc2cncnn2)C1

| conformer | shape | relative energy (kcal/mol) |
| --- | --- | --- |
| 1 | C1-C2-C3-C4 61°; C1-C2-C9-C10 176°; C11-N12-C13-C14 -69°; N12-C13-C16-C17 -61°; C13-C16-C17-C18 89° | 0.00 |
| 2 | C1-C2-C3-C4 62°; C1-C2-C9-C10 -178°; C11-N12-C13-C14 58°; N12-C13-C16-C17 -59°; C13-C16-C17-C18 112° | 0.35 |
| 3 | C1-C2-C3-C4 -120°; C1-C2-C9-C10 -179°; C11-N12-C13-C14 58°; N12-C13-C16-C17 -59°; C13-C16-C17-C18 114° | 0.39 |
| 4 | C1-C2-C3-C4 -136°; C1-C2-C9-C10 -72°; C11-N12-C13-C14 58°; N12-C13-C16-C17 -67°; C13-C16-C17-C18 136° | 0.47 |